# Geometry and vibrations, computed (gas phase, Å, at the energy minimum)

## C[C@@]1(C(N)=O)SCC[C@@H]2NCN[C@@H](O)[C@@]21[C@@H](CO)C(F)(F)F, C12H20F3N3O3S

42
C[C@@]1(C(N)=O)SCC[C@@H]2NCN[C@@H](O)[C@@]21[C@@H](CO)C(F)(F)F C12H20F3N3O3S
N 0.260 2.389 -2.531
C -0.030 1.088 -2.321
H -1.567 -1.787 -0.373
C 0.882 2.026 0.780
C -0.885 0.711 -1.071
O -0.078 -3.668 0.046
F -3.045 -2.050 1.508
C -2.101 0.031 -1.736
O 0.992 -1.739 -1.597
S -1.632 2.223 -0.342
N 2.095 -1.351 0.334
O 0.322 0.239 -3.134
C -0.348 -2.722 1.051
H 1.496 1.942 -0.115
H 1.690 0.115 -1.109
H -0.667 3.345 1.485
H -0.294 3.084 -2.059
H 0.498 -3.246 -0.601
H 1.528 2.420 1.568
C -0.247 3.010 0.536
C -0.118 -0.218 0.027
H -0.561 0.888 1.836
H 3.002 0.436 1.041
H 1.404 0.406 2.934
H 3.096 -0.980 2.110
N 1.219 -0.101 2.079
H 0.651 2.605 -3.432
F -2.759 0.058 1.284
H 0.694 -1.273 -2.398
F -1.637 -1.013 2.765
C 1.202 -0.746 -0.629
H 2.915 -1.663 -0.170
C -2.106 -1.090 1.510
H -2.884 -0.183 -1.017
H -1.069 -3.206 1.705
H 0.531 -2.473 1.632
C -1.019 -1.428 0.494
H -1.791 -0.884 -2.234
C 0.319 0.669 1.231
H 0.101 3.889 -0.007
H -2.511 0.700 -2.493
C 2.452 -0.451 1.410

Frequencies (harmonic, cm-1): 61, 68, 74, 92, 116, 141, 160, 172, 179, 204, 212, 234, 249, 253, 280, 302, 309, 315, 330, 344, 355, 364, 388, 388, 407, 426, 459, 468, 480, 508, 520, 521, 530, 560, 579, 590, 619, 629, 631, 695, 706, 712, 739, 742, 768, 795, 830, 839, 866, 881, 937, 956, 975, 988, 1025, 1033, 1053, 1071, 1083, 1090, 1098, 1106, 1118, 1126, 1136, 1143, 1155, 1172, 1179, 1196, 1204, 1206, 1242, 1260, 1276, 1296, 1313, 1315, 1329, 1346, 1363, 1374, 1386, 1393, 1410, 1414, 1425, 1439, 1461, 1481, 1493, 1495, 1498, 1501, 1507, 1517, 1520, 1539, 1596, 1716, 2874, 2943, 3041, 3050, 3053, 3081, 3092, 3094, 3102, 3110, 3124, 3130, 3175, 3176, 3533, 3546, 3558, 3573, 3693, 3757
Zero-point energy: 902 kJ/mol
Entropy at 298.15 K (vibrations below 60 cm^-1 counted as 60): 595.6 J/(mol K)
Rotational constants (GHz): 0.351, 0.276, 0.243

## CSc1cccc2cc[nH]c12, C9H9NS

20
CSc1cccc2cc[nH]c12 C9H9NS
C -0.265 0.295 0.433
H 2.405 -1.369 0.786
H 0.460 2.742 2.437
C -0.369 -1.032 0.002
H -1.820 -0.385 -3.001
C -0.941 -1.248 -1.242
C -0.435 2.569 0.418
C 1.958 -2.336 0.571
C -0.699 1.387 -0.349
S 0.206 -2.350 1.026
H -0.639 3.587 0.136
H -1.605 1.949 -2.229
H -1.044 -2.264 -1.598
C 0.126 2.162 1.595
H 2.073 -2.572 -0.483
C -1.382 -0.175 -2.036
N 0.241 0.790 1.603
C -1.263 1.135 -1.606
H 0.549 0.217 2.367
H 2.445 -3.102 1.171

Frequencies (harmonic, cm-1): 38, 101, 156, 198, 208, 221, 298, 399, 457, 462, 533, 588, 592, 628, 631, 722, 734, 759, 805, 844, 872, 905, 916, 955, 976, 977, 994, 1065, 1086, 1112, 1164, 1222, 1237, 1306, 1352, 1355, 1365, 1444, 1467, 1473, 1491, 1523, 1550, 1617, 1654, 3048, 3142, 3149, 3183, 3193, 3205, 3252, 3271, 3668
Zero-point energy: 416 kJ/mol
Entropy at 298.15 K (vibrations below 60 cm^-1 counted as 60): 405.7 J/(mol K)
Rotational constants (GHz): 1.536, 0.883, 0.609

## NC(=O)[C@@H]1CC[C@@H](CO)C1, C7H13NO2

23
NC(=O)[C@@H]1CC[C@@H](CO)C1 C7H13NO2
C 1.571 -0.600 -0.456
H 0.984 0.936 0.915
H 0.798 -1.721 1.212
C 0.597 -1.614 0.147
O -1.037 -0.652 2.343
C -1.565 -0.956 1.289
H 1.643 -0.733 -1.540
H -1.244 1.178 -0.055
H 1.399 1.731 -1.996
H -0.682 0.518 -1.586
C 1.502 1.904 -0.924
H -3.331 -1.451 0.331
C -0.808 -0.992 -0.023
H 2.570 1.993 -0.702
H -1.394 -1.536 -0.765
O 0.834 3.132 -0.671
C -0.557 0.463 -0.502
C 0.906 0.741 -0.161
H 0.666 -2.598 -0.314
H 0.917 3.325 0.265
H 2.575 -0.685 -0.043
H -3.454 -1.142 2.031
N -2.891 -1.243 1.206

Frequencies (harmonic, cm-1): 26, 36, 104, 129, 148, 213, 247, 279, 283, 369, 422, 424, 562, 586, 608, 660, 770, 788, 852, 875, 922, 956, 970, 1002, 1022, 1048, 1084, 1102, 1127, 1137, 1160, 1178, 1239, 1266, 1282, 1287, 1306, 1324, 1349, 1352, 1384, 1403, 1427, 1434, 1490, 1494, 1509, 1518, 1626, 1759, 3009, 3014, 3026, 3039, 3062, 3068, 3081, 3098, 3111, 3122, 3610, 3754, 3840
Zero-point energy: 529 kJ/mol
Entropy at 298.15 K (vibrations below 60 cm^-1 counted as 60): 427.7 J/(mol K)
Rotational constants (GHz): 2.271, 0.795, 0.690

## NC(=O)[C@@H]1CC[C@H](CO)C1, C7H13NO2

23
NC(=O)[C@@H]1CC[C@H](CO)C1 C7H13NO2
H -0.840 0.351 2.178
N 0.427 2.525 1.681
H 0.745 -1.427 1.860
H 1.804 -1.803 -0.325
C 1.122 -0.961 -0.217
H 1.528 -0.126 -0.791
H -1.541 -1.189 -2.461
O -0.090 0.279 -2.618
O -0.241 2.085 -0.419
C -0.070 1.698 0.727
H 0.108 -1.714 -2.792
H -1.926 -1.133 0.717
H -0.494 -2.345 -0.569
C 0.922 -0.547 1.238
H 1.768 -0.004 1.658
C -0.292 -1.282 -0.723
H 0.735 3.439 1.407
H -1.863 0.228 -0.392
H 0.629 2.194 2.604
C -0.375 0.287 1.193
C -1.251 -0.465 0.184
H -0.316 0.921 -1.931
C -0.489 -1.011 -2.209

Frequencies (harmonic, cm-1): 39, 107, 142, 162, 214, 246, 291, 294, 334, 400, 527, 565, 576, 587, 627, 700, 751, 771, 827, 863, 918, 940, 976, 980, 1014, 1050, 1074, 1103, 1137, 1146, 1185, 1191, 1231, 1266, 1270, 1297, 1311, 1326, 1337, 1357, 1364, 1405, 1433, 1460, 1493, 1499, 1513, 1522, 1629, 1745, 2986, 3035, 3041, 3059, 3060, 3065, 3071, 3094, 3112, 3115, 3610, 3683, 3750
Zero-point energy: 532 kJ/mol
Entropy at 298.15 K (vibrations below 60 cm^-1 counted as 60): 406.4 J/(mol K)
Rotational constants (GHz): 2.070, 1.102, 0.887

## O=C(Oc1ncncn1)N1CCCNC1, C8H11N5O2

26
O=C(Oc1ncncn1)N1CCCNC1 C8H11N5O2
H 0.559 -0.444 -3.656
C -0.365 1.953 3.851
C -0.827 0.887 1.958
O -1.578 -0.003 1.304
H -0.584 2.145 4.893
N 0.659 2.619 3.314
H -0.129 -2.764 -0.463
H 0.549 0.652 -2.272
N 1.338 -1.313 -0.431
H 1.715 2.807 1.553
H -1.726 -0.236 -2.548
H 2.512 -0.851 -2.089
C 0.006 -1.747 -0.092
N 0.190 1.448 1.307
H -1.108 -1.896 -2.542
N -1.149 1.078 3.231
C 0.885 2.314 2.041
H -0.132 -1.745 0.983
H 1.491 -0.398 -0.023
O -2.163 1.063 -0.610
H 1.479 -2.260 -2.268
N -1.041 -0.928 -0.714
C 1.516 -1.238 -1.881
C 0.446 -0.393 -2.572
C -1.600 0.134 -0.104
C -0.941 -0.882 -2.171

Frequencies (harmonic, cm-1): 29, 50, 57, 80, 146, 170, 206, 276, 315, 370, 374, 428, 448, 472, 530, 560, 596, 607, 654, 704, 753, 811, 820, 850, 867, 889, 912, 918, 988, 992, 1008, 1024, 1040, 1046, 1063, 1143, 1170, 1174, 1193, 1198, 1236, 1260, 1288, 1304, 1352, 1363, 1378, 1384, 1397, 1408, 1425, 1441, 1483, 1486, 1492, 1499, 1514, 1518, 1599, 1618, 1824, 3028, 3039, 3047, 3063, 3094, 3104, 3150, 3175, 3195, 3199, 3504
Zero-point energy: 549 kJ/mol
Entropy at 298.15 K (vibrations below 60 cm^-1 counted as 60): 464.1 J/(mol K)
Rotational constants (GHz): 1.268, 0.411, 0.370